## Reaction energies, computed (isolated molecules, 298.15 K, ±0.03 eV)

reaction	type	heat of reaction (eV)	Gibbs energy of reaction (eV)
N#CCSCC(F)(F)F + ClCl (chlorine) → N#CCSC(Cl)C(F)(F)F + Cl (hydrogen chloride)	chlorination of a saturated carbon	-0.947	-0.927
N#CCSCC(F)(F)F + OO (hydrogen peroxide) → N#CCS(=O)CC(F)(F)F + O (water)	oxidation of the sulfur atom with hydrogen peroxide	-2.022	-1.963
O=P(O)(O)OC=Cc1ccco1 + BrBr (bromine) → O=P(O)(O)OC(Br)C(Br)c1ccco1	addition of bromine to the C=C bond	-1.012	-0.489
O=P(O)(O)OC=Cc1ccco1 + Br (hydrogen bromide) → O=P(O)(O)OC(Br)Cc1ccco1	addition of hydrogen bromide to the C=C bond	-0.609	-0.078
CS(=O)(=O)CC(=O)Nc1cccc(C(F)(F)F)c1 + O[N+](=O)[O-] (nitric acid) → CS(=O)(=O)CC(=O)Nc1cc([N+](=O)[O-])cc(C(F)(F)F)c1 + O (water)	nitration of the aromatic ring with nitric acid	-1.211	-1.142
CS(=O)(=O)CC(=O)Nc1cccc(C(F)(F)F)c1 + ClCl (chlorine) → CS(=O)(=O)C(Cl)C(=O)Nc1cccc(C(F)(F)F)c1 + Cl (hydrogen chloride)	chlorination of a saturated carbon	-0.933	-0.905
CC(=O)N1CCC(C)CC1 + C (methane) → CC (ethane) + CC1CCN(C=O)CC1	exchange of groups with methane	0.271	0.231
CC(=O)N1CCC(C)CC1 + ClCl (chlorine) → CC(=O)N1CCC(C)(Cl)CC1 + Cl (hydrogen chloride)	chlorination of a saturated carbon	-1.462	-1.417
CC(c1ncc2ccccc2n1)C1CCCCSCC1 + C (methane) → CC (ethane) + c1ccc2nc(CC3CCCCSCC3)ncc2c1	exchange of groups with methane	0.156	0.107
CC(c1ncc2ccccc2n1)C1CCCCSCC1 + ClCl (chlorine) → CC(c1ncc2ccccc2n1)C1(Cl)CCCCSCC1 + Cl (hydrogen chloride)	chlorination of a saturated carbon	-1.294	-1.243
CC(CCC1CC1)C(=O)N=[N+]=[N-] + [H][H] (hydrogen) → CC(C)CCC(C)C(=O)N=[N+]=[N-]	opening of the three-membered ring with hydrogen	-1.612	-1.280
CC(CCC1CC1)C(=O)N=[N+]=[N-] + [H][H] (hydrogen) → CC(CCC1CC1)C(N)=O + N#N (nitrogen)	reduction of the azide with hydrogen	-3.584	-3.690
CN(C)C1CC([N+](=O)[O-])OC1=O + ClCl (chlorine) → CN(C)C1(Cl)CC([N+](=O)[O-])OC1=O + Cl (hydrogen chloride)	chlorination of a saturated carbon	-1.308	-1.283
CN(C)C1CC([N+](=O)[O-])OC1=O + ClCl (chlorine) → CN(C)C1C(=O)OC([N+](=O)[O-])C1Cl + Cl (hydrogen chloride)	chlorination of a saturated carbon	-1.003	-0.985
CSC(C)CC(F)(F)F + ClCl (chlorine) → CSC(C)C(Cl)C(F)(F)F + Cl (hydrogen chloride)	chlorination of a saturated carbon	-0.998	-0.948
CSC(C)CC(F)(F)F + OO (hydrogen peroxide) → CC(CC(F)(F)F)S(C)=O + O (water)	oxidation of the sulfur atom with hydrogen peroxide	-2.261	-2.195